Isomers (computed, gas phase, 298.15 K)

C15H13NO2 (±0.8 kcal/mol):

isomer,enthalpy above the lowest of these (kcal/mol)
NC(=O)c1cccc(C(=O)Cc2ccccc2)c1,0.0
O=C1OC[C@@H](c2ccccc2)[C@@H]1c1ccncc1,13.2
N#Cc1ccc(C[C@@H](O)Oc2ccccc2)cc1,23.6

C17H19N (±0.8 kcal/mol):

isomer,enthalpy above the lowest of these (kcal/mol)
Nc1ccc([C@@H]2CC[C@H](c3ccccc3)C2)cc1,0.0
c1ccc([C@@H]2CCC[C@H](c3ccccc3)N2)cc1,1.9
Cc1ccc([C@@H]2CC[C@H](c3ccncc3)C2)cc1,4.0
c1ccc(C[C@@H]2CCN(c3ccccc3)C2)cc1,8.7
C/N=C(\CCc1ccccc1)c1ccc(C)cc1,12.6
c1ccc(CN2CC[C@@H](c3ccccc3)C2)cc1,12.9
C(/CCc1ccccc1)=N\CCc1ccccc1,13.5
NCC/C=C/c1cccc(Cc2ccccc2)c1,15.8
Nc1ccc([C@@H](c2ccccc2)C2CCC2)cc1,18.6
CC(C)(C)[C@H]1C=C[C@H](c2ccc(C#N)cc2)C=C1,23.9
CC(C)(C)/C=C/C=C/C=C/c1ccc(C#N)cc1,32.1
C=C[C@H](C[C@H](C=C)C1CC1)c1ccc(C#N)cc1,56.4

C16H23N3 (±0.3 kcal/mol):

isomer,enthalpy above the lowest of these (kcal/mol)
c1cc(CCC[C@@H]2N[C@@H]3NCC[C@@]34CC[C@@H]24)ccn1,0.0
c1cc(CCC[C@@H]2N[C@@H]3NCC[C@]34CC[C@H]24)ccn1,14.7
c1cc(CCC[C@@H]2N[C@H]3NCC[C@@]34CC[C@@H]24)ccn1,15.2

C11H14ClN (±0.2 kcal/mol):

isomer,enthalpy above the lowest of these (kcal/mol)
CC(C)[C@@H]1N[C@@H]1c1ccc(Cl)cc1,0.0
CC(C)[C@@H]1N[C@H]1c1ccc(Cl)cc1,1.9

C12H17N5O2 (±0.3 kcal/mol):

isomer,enthalpy above the lowest of these (kcal/mol)
CC(=O)C[C@@]1(CCc2nn[nH]n2)CCCO[C@H]1C#N,0.0
CC(=O)C[C@@]1(CCc2nn[nH]n2)CCCO[C@@H]1C#N,1.4

C7H9F3N2O3S (±0.3 kcal/mol):

isomer,enthalpy above the lowest of these (kcal/mol)
C[N@@]1[C@H](S(C)(=O)=O)[C@@]1(OCC#N)C(F)(F)F,0.0
C[N@@]1[C@@H](S(C)(=O)=O)[C@]1(OCC#N)C(F)(F)F,3.2
C[N@@]1[C@H](S(C)(=O)=O)[C@]1(OCC#N)C(F)(F)F,4.3
C[N@@]1[C@@H](S(C)(=O)=O)[C@@]1(OCC#N)C(F)(F)F,9.5

C5H4F3NO3 (±0.2 kcal/mol):

isomer,enthalpy above the lowest of these (kcal/mol)
O=C(/C=C/C(F)(F)F)C[N+](=O)[O-],0.0
O=C(/C=C\C(F)(F)F)C[N+](=O)[O-],4.1

C14H26ClN (±0.3 kcal/mol):

isomer,enthalpy above the lowest of these (kcal/mol)
C[C@@H]([C@H]1CC[C@@H](Cl)C1)[C@@H]1CCCCCCN1,0.0
C[C@@H]([C@@H]1CC[C@@H](Cl)C1)[C@@H]1CCCCCCN1,0.6
C[C@@H]([C@@H]1CC[C@@H](Cl)C1)[C@H]1CCCCCCN1,0.8
C[C@@H]([C@@H]1CC[C@H](Cl)C1)[C@@H]1CCCCCCN1,1.4